Heats of reaction (calculated, isolated molecules, 298.15 K, from a machine-learned potential, ±0.9 kcal/mol)

reaction: type | heat of reaction (kcal/mol)
CS(=O)(=O)CC(O)(C#N)S(C)(=O)=O + methane, C ⇌ hydrogen cyanide, C#N + CC(O)(CS(C)(=O)=O)S(C)(=O)=O: exchange of groups with methane | -2.4
CS(=O)(=O)CC(O)(C#N)c1ccc(Cl)cc1 + methane, C ⇌ CS(=O)(=O)CC(O)C#N + Cc1ccc(Cl)cc1: exchange of groups with methane | 4.9
CS(=O)(=O)CC(O)(C#N)c1ccc([N+](=O)[O-])cc1 + chlorine, ClCl ⇌ N#CC(O)(CS(=O)(=O)CCl)c1ccc([N+](=O)[O-])cc1 + hydrogen chloride, Cl: chlorination of a saturated carbon | -22.6